**Bond strengths of CCOc1nnon1, calculated (gas phase, 298.15 K, some bonds left out, machine-learned potential, ±0.5 kcal/mol)**

bond: radicals formed; bond dissociation enthalpy (kcal/mol)
C-O: CC[O] + [c]1nnon1; 114.3
C-H: [CH2]COc1nnon1 + [H]; 103.5
C-H: C[CH]Oc1nnon1 + [H]; 98.9
C-C: [CH3] + [CH2]Oc1nnon1; 92.3